Calculated reaction enthalpies from bond strengths (gas phase, 298.15 K, bond dissociation enthalpies in kcal/mol, ±0.6 kcal/mol):

CC(=O)Oc1ccnc(C(C)C)c1 + methane, C → CC(=O)Oc1ccnc(C(C)(C)C)c1 + hydrogen, [H][H]
Broken: C-H in CC(=O)Oc1ccnc(C(C)C)c1 86.6, C-H in methane, C 104.7
Formed: C-C in CC(=O)Oc1ccnc(C(C)(C)C)c1 76.3, H-H in hydrogen, [H][H] 104.1
ΔH = 191.3 - 180.4 = 10.9 kcal/mol

CC(=O)Oc1ccnc(N)c1 + hydrogen, [H][H] → 2-aminopyridine, Nc1ccccn1 + acetic acid, CC(=O)O
Broken: C-O in CC(=O)Oc1ccnc(N)c1 99.8, H-H in hydrogen, [H][H] 104.1
Formed: C-H in 2-aminopyridine, Nc1ccccn1 112.0, O-H in acetic acid, CC(=O)O 109.3
ΔH = 203.9 - 221.3 = -17.4 kcal/mol

CC(=O)Oc1ccnc(S)c1 + hydrogen bromide, Br → CC(=O)Br + Oc1ccnc(S)c1
Broken: C-O in CC(=O)Oc1ccnc(S)c1 82.0, Br-H in hydrogen bromide, Br 87.2
Formed: C-Br in CC(=O)Br 69.3, O-H in Oc1ccnc(S)c1 95.1
ΔH = 169.2 - 164.4 = 4.8 kcal/mol

CC(=O)Oc1ccnc([N+](=O)[O-])c1 + ammonia, N → CC(=O)Oc1ccnc(N)c1 + O=[NH+][O-]
Broken: C-N in CC(=O)Oc1ccnc([N+](=O)[O-])c1 66.2, N-H in ammonia, N 107.2
Formed: C-N in CC(=O)Oc1ccnc(N)c1 105.6, N-H in O=[NH+][O-] 70.4
ΔH = 173.4 - 176.0 = -2.6 kcal/mol

CC(=O)c1cc(-c2ccccc2)ccn1 + hydrogen peroxide, OO → Oc1cc(-c2ccccc2)ccn1 + acetic acid, CC(=O)O
Broken: C-C in CC(=O)c1cc(-c2ccccc2)ccn1 94.3, O-O in hydrogen peroxide, OO 50.1
Formed: C-O in Oc1cc(-c2ccccc2)ccn1 115.1, C-O in acetic acid, CC(=O)O 109.3
ΔH = 144.4 - 224.4 = -80.0 kcal/mol